Conformers (computed, gas phase, atoms numbered as in the SMILES, hydrogens last, from a machine-learned potential, ±0.1 kcal/mol):

**C#CCCC(=O)/N=C\C(=O)O**

{"conformer": "1", "shape": "C2-C3-C4-C5 -178°; C3-C4-C5-O6 19°; C4-C5-N7-C8 98°; N7-C8-C9-O10 -12°; C8-C9-O11-H18 -180°", "delta_e_kcal_per_mol": 0.00}
{"conformer": "2", "shape": "C2-C3-C4-C5 -72°; C3-C4-C5-O6 -13°; C4-C5-N7-C8 100°; N7-C8-C9-O10 -16°; C8-C9-O11-H18 -180°", "delta_e_kcal_per_mol": 1.19}
{"conformer": "3", "shape": "C2-C3-C4-C5 179°; C3-C4-C5-O6 9°; C4-C5-N7-C8 103°; N7-C8-C9-O10 161°; C8-C9-O11-H18 178°", "delta_e_kcal_per_mol": 1.26}
{"conformer": "4", "shape": "C2-C3-C4-C5 -60°; C3-C4-C5-O6 -61°; C4-C5-N7-C8 -122°; N7-C8-C9-O10 143°; C8-C9-O11-H18 6°; hydrogen bond O11-H···O6 1.83 Å", "delta_e_kcal_per_mol": 1.92}
{"conformer": "5", "shape": "C2-C3-C4-C5 -180°; C3-C4-C5-O6 -7°; C4-C5-N7-C8 -123°; N7-C8-C9-O10 146°; C8-C9-O11-H18 -1°; hydrogen bond O11-H···O6 1.82 Å", "delta_e_kcal_per_mol": 2.74}

**C#CCCC(=O)/N=C/[C@H]1CO1**

{"conformer": "1", "shape": "C2-C3-C4-C5 -180°; C3-C4-C5-O6 -5°; C4-C5-N7-C8 -134°; N7-C8-C9-C10 146°", "delta_e_kcal_per_mol": 0.00}
{"conformer": "2", "shape": "C2-C3-C4-C5 57°; C3-C4-C5-O6 -138°; C4-C5-N7-C8 -128°; N7-C8-C9-C10 145°", "delta_e_kcal_per_mol": 0.24}
{"conformer": "3", "shape": "C2-C3-C4-C5 -70°; C3-C4-C5-O6 -20°; C4-C5-N7-C8 -134°; N7-C8-C9-C10 146°", "delta_e_kcal_per_mol": 0.37}
{"conformer": "4", "shape": "C2-C3-C4-C5 -61°; C3-C4-C5-O6 118°; C4-C5-N7-C8 -140°; N7-C8-C9-C10 146°", "delta_e_kcal_per_mol": 1.59}